**Enthalpies of isomers (computed, gas phase, 298.15 K)**

C7H14O4S (±2 kJ/mol):

{"isomer": "CS(=O)(=O)[C@@H]1CCO[C@@H](O)CC1", "relative_enthalpy_kj_per_mol": 68}
{"isomer": "C=C(C)C[C@@H](O)[C@H](O)S(C)(=O)=O", "relative_enthalpy_kj_per_mol": 106}
{"isomer": "COC(=O)C(C)(C)CS(C)(=O)=O", "relative_enthalpy_kj_per_mol": 22}
{"isomer": "CC(C)CC(=O)OCS(C)(=O)=O", "relative_enthalpy_kj_per_mol": 34}
{"isomer": "CC(=O)OC(C)(C)CS(C)(=O)=O", "relative_enthalpy_kj_per_mol": 2}
{"isomer": "COCC[C@@H](CC=O)S(C)(=O)=O", "relative_enthalpy_kj_per_mol": 131}
{"isomer": "C[S@@](=O)[C@H](O)CC(=O)CCCO", "relative_enthalpy_kj_per_mol": 106}
{"isomer": "COC(C[C@@H]1CO1)(OC)[S@](C)=O", "relative_enthalpy_kj_per_mol": 310}
{"isomer": "CS(=O)(=O)COCOCC1CC1", "relative_enthalpy_kj_per_mol": 230}
{"isomer": "CC(=O)OCC[C@@H](C)S(C)(=O)=O", "relative_enthalpy_kj_per_mol": 12}
{"isomer": "CC(=O)O[C@@H](C)CCS(C)(=O)=O", "relative_enthalpy_kj_per_mol": 0}
{"isomer": "CC[C@@H]1CCC[C@H]1OS(=O)(=O)O", "relative_enthalpy_kj_per_mol": 11}

C10H20N2 (±0.9 kJ/mol):

{"isomer": "C1CCN[C@@H]2CCNC[C@H]2CC1", "relative_enthalpy_kj_per_mol": 0}
{"isomer": "C1CCN[C@@H]2CCNC[C@@H]2CC1", "relative_enthalpy_kj_per_mol": 7}

C12H16FN5O2S2 (±1.3 kJ/mol):

{"isomer": "C[C@@H](c1cc2c(s1)[C@@H](N)CC[C@@H]2F)S(=O)(=O)Nc1nc[nH]n1", "relative_enthalpy_kj_per_mol": 10}
{"isomer": "C[C@@H](c1cc2c(s1)[C@H](N)CC[C@H]2F)S(=O)(=O)Nc1nc[nH]n1", "relative_enthalpy_kj_per_mol": 11}
{"isomer": "C[C@@H](c1cc2c(s1)[C@@H](N)CC[C@H]2F)S(=O)(=O)Nc1nc[nH]n1", "relative_enthalpy_kj_per_mol": 0}
{"isomer": "C[C@@H](c1cc2c(s1)[C@H](N)CC[C@@H]2F)S(=O)(=O)Nc1nc[nH]n1", "relative_enthalpy_kj_per_mol": 14}

C13H14F3N3S (±1.3 kJ/mol):

{"isomer": "FC(F)(F)[C@@H]1c2ncncc2[C@@H]1/N=C\\[C@@H]1CCCSC1", "relative_enthalpy_kj_per_mol": 19}
{"isomer": "FC(F)(F)[C@@H]1c2ncncc2[C@@H]1/N=C/[C@@H]1CCCSC1", "relative_enthalpy_kj_per_mol": 0}
{"isomer": "FC(F)(F)[C@@H]1c2ncncc2[C@@H]1/N=C\\[C@H]1CCCSC1", "relative_enthalpy_kj_per_mol": 18}
{"isomer": "FC(F)(F)[C@@H]1c2ncncc2[C@@H]1/N=C/[C@H]1CCCSC1", "relative_enthalpy_kj_per_mol": 1}

C17H22N4O3 (±1.4 kJ/mol):

{"isomer": "CC(C)[C@@]12CO[C@@](C)([N+](=O)[O-])C[C@@H]1N[C@@H](C#Cc1ccnnc1)C2", "relative_enthalpy_kj_per_mol": 0}
{"isomer": "CC(C)[C@@]12CO[C@](C)([N+](=O)[O-])C[C@@H]1N[C@@H](C#Cc1ccnnc1)C2", "relative_enthalpy_kj_per_mol": 5}
{"isomer": "CC(C)[C@@]12CO[C@@](C)([N+](=O)[O-])C[C@H]1N[C@H](C#Cc1ccnnc1)C2", "relative_enthalpy_kj_per_mol": 45}
{"isomer": "CC(C)[C@@]12CO[C@@](C)([N+](=O)[O-])C[C@H]1N[C@@H](C#Cc1ccnnc1)C2", "relative_enthalpy_kj_per_mol": 48}

C4H8N2O5 (±2 kJ/mol):

{"isomer": "NC[C@@H](O)C(=O)OC[N+](=O)[O-]", "relative_enthalpy_kj_per_mol": 65}
{"isomer": "COCOC(=O)NC[N+](=O)[O-]", "relative_enthalpy_kj_per_mol": 56}
{"isomer": "COC(=O)C[C@@](N)(O)[N+](=O)[O-]", "relative_enthalpy_kj_per_mol": 11}
{"isomer": "CO[C@@](O)(CC(N)=O)[N+](=O)[O-]", "relative_enthalpy_kj_per_mol": 19}
{"isomer": "CC(=O)OC[C@@](N)(O)[N+](=O)[O-]", "relative_enthalpy_kj_per_mol": 0}
{"isomer": "CN(C)CC(=O)OO[N+](=O)[O-]", "relative_enthalpy_kj_per_mol": 445}

C12H19N5O2 (±3 kJ/mol):

{"isomer": "CC(=O)[C@@]1(C(=O)Nc2cn[nH]n2)CCC[C@H](N)CC1", "relative_enthalpy_kj_per_mol": 41}
{"isomer": "CC(=O)[C@@H]1C[C@H]1[C@H](CCO)n1nc2c(n1)NCNC2", "relative_enthalpy_kj_per_mol": 195}
{"isomer": "COc1nncc(NC(=O)N[C@@H]2CCC[C@H](C)C2)n1", "relative_enthalpy_kj_per_mol": 0}
{"isomer": "N[C@@H](NC(=O)N1CCC[C@H]2CNC[C@H]21)c1cnoc1", "relative_enthalpy_kj_per_mol": 121}

C9H7ClN2 (±0.9 kJ/mol):

{"isomer": "N#Cc1ccc(/C=N/CCl)cc1", "relative_enthalpy_kj_per_mol": 0}
{"isomer": "N#Cc1ccc(/C=N\\CCl)cc1", "relative_enthalpy_kj_per_mol": 23}